Enthalpies of isomers, calculated (isolated molecules, 298.15 K, machine-learned potential, ±0.2 kcal/mol):

**C13H25NOS2**

| isomer | relative enthalpy (kcal/mol) |
| --- | --- |
| CS[C@@H]1C[C@@H](O)C[C@@H](CN[C@H]2CCCCS2)C1 | 1.7 |
| CS[C@@H]1C[C@@H](O)C[C@H](CN[C@H]2CCCCS2)C1 | 0.6 |
| CS[C@@H]1C[C@@H](O)C[C@@H](CN[C@@H]2CCCCS2)C1 | 0.1 |
| CS[C@@H]1C[C@@H](O)C[C@H](CN[C@@H]2CCCCS2)C1 | 0.0 |

**C9H12O3**

| isomer | relative enthalpy (kcal/mol) |
| --- | --- |
| CC(=O)/C=C\[C@@H]1C[C@@H]1OC(C)=O | 2.0 |
| CC(=O)/C=C\[C@@H]1C[C@H]1OC(C)=O | 1.6 |
| CC(=O)/C=C/[C@@H]1C[C@H]1OC(C)=O | 0.6 |
| CC(=O)/C=C/[C@@H]1C[C@@H]1OC(C)=O | 0.0 |

**C12H16O**

| isomer | relative enthalpy (kcal/mol) |
| --- | --- |
| CCC/C=C\c1cccc(OC)c1 | 1.6 |
| CCC/C=C/c1cccc(OC)c1 | 0.0 |